Tautomeric equilibria, calculated (gas phase, 298.15 K, ±0.6 kcal/mol)

tautomer A: tautomer B | ΔH (A to B) (kcal/mol) | ΔG (A to B) (kcal/mol) | B at equilibrium (%)
COC(=O)CNC(=O)C(N)C(=O)OC: COC(O)=CN=C(O)C(N)=C(O)OC | 44.3 | 45.1 | <1
COC(=O)CNC(=O)C(N)C(=O)OC: COC(=O)CNC(O)C(=N)C(=O)OC | 24.5 | 25.5 | <1
COC(=O)CNC(=O)C(N)C(=O)OC: COC(=O)CNC(=O)C(N)=C(O)OC | 9.4 | 10.3 | <1
COC(=O)CNC(=O)C(N)C(=O)OC: COC(O)=CNC(=O)C(N)=C(O)OC | 30.6 | 32.0 | <1
COC(=O)CNC(=O)C(N)C(C)=O: COC(O)=CNC(O)C(=N)C(C)=O | 51.3 | 51.0 | <1
COC(=O)CNC(=O)C(N)C(C)=O: C=C(O)C(N)C(O)=NC=C(O)OC | 47.2 | 48.3 | <1
COC(=O)CNC(=O)C(N)C(C)=O: C=C(O)C(N)C(O)=NCC(=O)OC | 25.5 | 26.1 | <1
COC(=O)CNC(=O)C(N)C(C)=O: COC(=O)CN=C(O)C(=N)C(C)O | 20.9 | 20.7 | <1
COC(=O)CNC(=O)C(N)C(C)C: COC(=O)CNC(O)C(=N)C(C)C | 21.1 | 21.4 | <1
COC(=O)CNC(=O)C(N)C(C)C: COC(O)=CNC(O)C(N)=C(C)C | 49.2 | 49.5 | <1
COC(=O)CNC(=O)C(N)C(C)C: COC(O)=CNC(O)=C(N)C(C)C | 53.2 | 52.9 | <1
COC(=O)CNC(=O)C(N)C(C)C: COC(=O)CNC(O)C(N)=C(C)C | 26.1 | 26.4 | <1